# Electron affinities of radicals, computed (gas phase, 298.15 K, from a machine-learned potential, ±0.5 kcal/mol)

radical,anion,electron affinity (kcal/mol)
C=C[C](C(N)=O)S(C)=O,C=C[C-](C(N)=O)S(C)=O,55.1
C=CC(C([NH])=O)S(C)=O,C=CC(C([NH-])=O)S(C)=O,77.5